## Computed isomers of C10H16O2S (gas phase, 298.15 K, ±1 kJ/mol)

isomer: ΔH relative to the lowest isomer listed (kJ/mol)
- COC(=O)[C@H]1CC[C@@H]2CCS[C@@H]2C1: 0
- COC(=O)[C@H]1CC[C@H]2CCS[C@H]2C1: 0
- COC(=O)[C@H]1CC[C@@H]2CCS[C@H]2C1: 2
- COC(=O)[C@H]1CC[C@H]2CCS[C@@H]2C1: 2